## Enthalpies of homolysis, calculated (isolated molecules, 298.15 K, ±0.5 kcal/mol)

### CC(C)C(O)C(=O)OCN(C)C

bond,radicals formed,enthalpy of homolysis (kcal/mol)
C-C,[CH3] (methyl radical) + C[CH]C(O)C(=O)OCN(C)C,90.0
C-C,C[CH]C (isopropyl radical) + CN(C)COC(=O)[CH]O,75.5
C-O,CC(C)[CH]C(=O)OCN(C)C + [OH] (hydroxyl radical),91.7
C-C,CC(C)[CH]O + CN(C)CO[C]=O,89.8
C-O,CC(C)C(O)[C]=O + CN(C)C[O],102.1
C-O,CC(C)C(O)C([O])=O + [CH2]N(C)C,88.6
C-N,[CH2]OC(=O)C(O)C(C)C + C[N]C,84.8
C-N,C[N]COC(=O)C(O)C(C)C + [CH3] (methyl radical),81.8
C-H,[CH2]C(C)C(O)C(=O)OCN(C)C + [H] (hydrogen atom),102.3
C-H,C[C](C)C(O)C(=O)OCN(C)C + [H] (hydrogen atom),98.8
C-H,CC(C)[C](O)C(=O)OCN(C)C + [H] (hydrogen atom),84.1
O-H,CC(C)C([O])C(=O)OCN(C)C + [H] (hydrogen atom),110.3
C-H,CC(C)C(O)C(=O)O[CH]N(C)C + [H] (hydrogen atom),96.5
C-H,[CH2]N(C)COC(=O)C(O)C(C)C + [H] (hydrogen atom),94.1

### CC(C)C(O)C(=O)OCO

bond,radicals formed,enthalpy of homolysis (kcal/mol)
C-C,[CH3] (methyl radical) + C[CH]C(O)C(=O)OCO,89.9
C-C,C[CH]C (isopropyl radical) + O=C([CH]O)OCO,74.6
C-O,CC(C)[CH]C(=O)OCO + [OH] (hydroxyl radical),90.3
C-C,CC(C)[CH]O + O=[C]OCO,92.1
C-O,CC(C)C(O)[C]=O + [O]CO,100.6
C-O,CC(C)C(O)C([O])=O + [CH2]O,95.4
C-O,[CH2]OC(=O)C(O)C(C)C + [OH] (hydroxyl radical),101.0
C-H,[CH2]C(C)C(O)C(=O)OCO + [H] (hydrogen atom),102.3
C-H,C[C](C)C(O)C(=O)OCO + [H] (hydrogen atom),97.9
C-H,CC(C)[C](O)C(=O)OCO + [H] (hydrogen atom),84.4
O-H,CC(C)C([O])C(=O)OCO + [H] (hydrogen atom),110.2
C-H,CC(C)C(O)C(=O)O[CH]O + [H] (hydrogen atom),98.6
O-H,CC(C)C(O)C(=O)OC[O] + [H] (hydrogen atom),107.5

### CC(C)C(O)C(=O)OCc1ccccc1

bond,radicals formed,enthalpy of homolysis (kcal/mol)
C-C,[CH3] (methyl radical) + C[CH]C(O)C(=O)OCc1ccccc1,90.2
C-C,C[CH]C (isopropyl radical) + O=C([CH]O)OCc1ccccc1,75.8
C-O,CC(C)[CH]C(=O)OCc1ccccc1 + [OH] (hydroxyl radical),92.2
C-C,CC(C)[CH]O + O=[C]OCc1ccccc1,91.9
C-O,CC(C)C(O)[C]=O + [O]Cc1ccccc1,102.6
C-O,CC(C)C(O)C([O])=O + [CH2]c1ccccc1 (benzyl radical),80.0
C-C,[CH2]OC(=O)C(O)C(C)C + [c]1ccccc1 (phenyl radical),103.3
C-H,[CH2]C(C)C(O)C(=O)OCc1ccccc1 + [H] (hydrogen atom),102.4
C-H,C[C](C)C(O)C(=O)OCc1ccccc1 + [H] (hydrogen atom),98.6
C-H,CC(C)[C](O)C(=O)OCc1ccccc1 + [H] (hydrogen atom),84.9
O-H,CC(C)C([O])C(=O)OCc1ccccc1 + [H] (hydrogen atom),110.2
C-H,CC(C)C(O)C(=O)O[CH]c1ccccc1 + [H] (hydrogen atom),88.4
C-H,CC(C)C(O)C(=O)OCc1[c]cccc1 + [H] (hydrogen atom),112.9
C-H,CC(C)C(O)C(=O)OCc1c[c]ccc1 + [H] (hydrogen atom),112.8
C-H,CC(C)C(O)C(=O)OCc1cc[c]cc1 + [H] (hydrogen atom),112.9

### CC(C)COC(=O)C(C)O

bond,radicals formed,enthalpy of homolysis (kcal/mol)
C-C,[CH3] (methyl radical) + C[CH]COC(=O)C(C)O,89.4
C-C,C[CH]C (isopropyl radical) + [CH2]OC(=O)C(C)O,89.3
C-O,[CH2]C(C)C + CC(O)C([O])=O,92.9
C-O,CC(C)C[O] + CC(O)[C]=O,101.5
C-C,CC(C)CO[C]=O + C[CH]O,90.2
C-C,CC(C)COC(=O)[CH]O + [CH3] (methyl radical),76.6
C-O,C[CH]C(=O)OCC(C)C + [OH] (hydroxyl radical),89.9
C-H,[CH2]C(C)COC(=O)C(C)O + [H] (hydrogen atom),102.0
C-H,C[C](C)COC(=O)C(C)O + [H] (hydrogen atom),97.0
C-H,CC(C)[CH]OC(=O)C(C)O + [H] (hydrogen atom),98.9
C-H,C[C](O)C(=O)OCC(C)C + [H] (hydrogen atom),82.4
C-H,[CH2]C(O)C(=O)OCC(C)C + [H] (hydrogen atom),102.9
O-H,CC(C)COC(=O)C(C)[O] + [H] (hydrogen atom),110.2